# Bond strengths (calculated, gas phase, 298.15 K, some bonds left out)

## C=CC1CC1CC(C)=O (±0.5 kcal/mol)

{"bond": "C-C", "radicals_formed": "[CH2]C1CC1C=C + acetyl radical (C[C]=O)", "bond_dissociation_enthalpy_kcal_per_mol": 79.9}
{"bond": "C-C", "radicals_formed": "C=CC1CC1C[C]=O + methyl radical ([CH3])", "bond_dissociation_enthalpy_kcal_per_mol": 85.0}
{"bond": "C-H", "radicals_formed": "C=CC1CC1[CH]C(C)=O + hydrogen atom ([H])", "bond_dissociation_enthalpy_kcal_per_mol": 88.7}
{"bond": "C-C", "radicals_formed": "C=CC1[CH]C1 + [CH2]C(C)=O", "bond_dissociation_enthalpy_kcal_per_mol": 92.3}
{"bond": "C-H", "radicals_formed": "C=C[C]1CC1CC(C)=O + hydrogen atom ([H])", "bond_dissociation_enthalpy_kcal_per_mol": 95.6}
{"bond": "C-H", "radicals_formed": "[CH2]C(=O)CC1CC1C=C + hydrogen atom ([H])", "bond_dissociation_enthalpy_kcal_per_mol": 97.0}
{"bond": "C-H", "radicals_formed": "C=CC1C[C]1CC(C)=O + hydrogen atom ([H])", "bond_dissociation_enthalpy_kcal_per_mol": 106.5}
{"bond": "C-H", "radicals_formed": "C=[C]C1CC1CC(C)=O + hydrogen atom ([H])", "bond_dissociation_enthalpy_kcal_per_mol": 107.0}
{"bond": "C-H", "radicals_formed": "C=CC1[CH]C1CC(C)=O + hydrogen atom ([H])", "bond_dissociation_enthalpy_kcal_per_mol": 108.8}
{"bond": "C-C", "radicals_formed": "vinyl radical ([CH]=C) + CC(=O)CC1[CH]C1", "bond_dissociation_enthalpy_kcal_per_mol": 110.6}
{"bond": "C-H", "radicals_formed": "[CH]=CC1CC1CC(C)=O + hydrogen atom ([H])", "bond_dissociation_enthalpy_kcal_per_mol": 111.5}

## N#CC=N (±0.4 kcal/mol)

{"bond": "N-H", "radicals_formed": "[N]=CC#N + hydrogen atom ([H])", "bond_dissociation_enthalpy_kcal_per_mol": 93.4}
{"bond": "C-H", "radicals_formed": "N#C[C]=N + hydrogen atom ([H])", "bond_dissociation_enthalpy_kcal_per_mol": 95.6}
{"bond": "C-C", "radicals_formed": "[C]#N + [CH]=N", "bond_dissociation_enthalpy_kcal_per_mol": 113.6}

## CC(=O)Nc1cccc2ccc(F)cc12 (±0.6 kcal/mol)

{"bond": "C-N", "radicals_formed": "acetyl radical (C[C]=O) + [NH]c1cccc2ccc(F)cc12", "bond_dissociation_enthalpy_kcal_per_mol": 77.6}
{"bond": "C-C", "radicals_formed": "methyl radical ([CH3]) + O=[C]Nc1cccc2ccc(F)cc12", "bond_dissociation_enthalpy_kcal_per_mol": 88.0}
{"bond": "N-H", "radicals_formed": "CC(=O)[N]c1cccc2ccc(F)cc12 + hydrogen atom ([H])", "bond_dissociation_enthalpy_kcal_per_mol": 91.0}
{"bond": "C-H", "radicals_formed": "[CH2]C(=O)Nc1cccc2ccc(F)cc12 + hydrogen atom ([H])", "bond_dissociation_enthalpy_kcal_per_mol": 97.8}
{"bond": "C-N", "radicals_formed": "CC([NH])=O + Fc1ccc2ccc[c]c2c1", "bond_dissociation_enthalpy_kcal_per_mol": 108.6}
{"bond": "C-H", "radicals_formed": "CC(=O)Nc1cccc2ccc(F)[c]c12 + hydrogen atom ([H])", "bond_dissociation_enthalpy_kcal_per_mol": 112.9}
{"bond": "C-H", "radicals_formed": "CC(=O)Nc1c[c]cc2ccc(F)cc12 + hydrogen atom ([H])", "bond_dissociation_enthalpy_kcal_per_mol": 112.9}
{"bond": "C-H", "radicals_formed": "CC(=O)Nc1[c]ccc2ccc(F)cc12 + hydrogen atom ([H])", "bond_dissociation_enthalpy_kcal_per_mol": 112.9}
{"bond": "C-H", "radicals_formed": "CC(=O)Nc1cccc2[c]cc(F)cc12 + hydrogen atom ([H])", "bond_dissociation_enthalpy_kcal_per_mol": 113.5}
{"bond": "C-H", "radicals_formed": "CC(=O)Nc1cc[c]c2ccc(F)cc12 + hydrogen atom ([H])", "bond_dissociation_enthalpy_kcal_per_mol": 113.8}
{"bond": "C-H", "radicals_formed": "CC(=O)Nc1cccc2c[c]c(F)cc12 + hydrogen atom ([H])", "bond_dissociation_enthalpy_kcal_per_mol": 115.5}
{"bond": "C-F", "radicals_formed": "CC(=O)Nc1cccc2cc[c]cc12 + fluorine atom ([F])", "bond_dissociation_enthalpy_kcal_per_mol": 126.5}

## CC(=O)NC1COC(C(N)=O)C1 (±0.5 kcal/mol)

{"bond": "C-C", "radicals_formed": "CC(=O)NC1C[CH]OC1 + N[C]=O", "bond_dissociation_enthalpy_kcal_per_mol": 86.3}
{"bond": "C-H", "radicals_formed": "CC(=O)NC1CO[C](C(N)=O)C1 + hydrogen atom ([H])", "bond_dissociation_enthalpy_kcal_per_mol": 87.3}
{"bond": "C-C", "radicals_formed": "methyl radical ([CH3]) + NC(=O)C1CC(N[C]=O)CO1", "bond_dissociation_enthalpy_kcal_per_mol": 89.1}
{"bond": "C-H", "radicals_formed": "CC(=O)N[C]1COC(C(N)=O)C1 + hydrogen atom ([H])", "bond_dissociation_enthalpy_kcal_per_mol": 95.5}
{"bond": "C-H", "radicals_formed": "CC(=O)NC1[CH]OC(C(N)=O)C1 + hydrogen atom ([H])", "bond_dissociation_enthalpy_kcal_per_mol": 95.9}
{"bond": "C-N", "radicals_formed": "CC([NH])=O + NC(=O)C1C[CH]CO1", "bond_dissociation_enthalpy_kcal_per_mol": 96.9}
{"bond": "C-N", "radicals_formed": "acetyl radical (C[C]=O) + [NH]C1COC(C(N)=O)C1", "bond_dissociation_enthalpy_kcal_per_mol": 98.6}
{"bond": "C-H", "radicals_formed": "[CH2]C(=O)NC1COC(C(N)=O)C1 + hydrogen atom ([H])", "bond_dissociation_enthalpy_kcal_per_mol": 100.1}
{"bond": "C-H", "radicals_formed": "CC(=O)NC1[CH]C(C(N)=O)OC1 + hydrogen atom ([H])", "bond_dissociation_enthalpy_kcal_per_mol": 100.8}
{"bond": "C-N", "radicals_formed": "CC(=O)NC1COC([C]=O)C1 + amino radical ([NH2])", "bond_dissociation_enthalpy_kcal_per_mol": 103.6}
{"bond": "N-H", "radicals_formed": "CC(=O)[N]C1COC(C(N)=O)C1 + hydrogen atom ([H])", "bond_dissociation_enthalpy_kcal_per_mol": 107.8}
{"bond": "N-H", "radicals_formed": "CC(=O)NC1COC(C([NH])=O)C1 + hydrogen atom ([H])", "bond_dissociation_enthalpy_kcal_per_mol": 116.4}

## O=CCCC(=O)C1CO1 (±0.5 kcal/mol)

{"bond": "C-C", "radicals_formed": "[CH2]C=O + [CH2]C(=O)C1CO1", "bond_dissociation_enthalpy_kcal_per_mol": 79.1}
{"bond": "C-C", "radicals_formed": "formyl radical ([CH]=O) + [CH2]CC(=O)C1CO1", "bond_dissociation_enthalpy_kcal_per_mol": 85.9}
{"bond": "C-C", "radicals_formed": "[CH2]CC=O + O=[C]C1CO1", "bond_dissociation_enthalpy_kcal_per_mol": 88.3}
{"bond": "C-H", "radicals_formed": "O=[C]CCC(=O)C1CO1 + hydrogen atom ([H])", "bond_dissociation_enthalpy_kcal_per_mol": 90.6}
{"bond": "C-C", "radicals_formed": "O=[C]CCC=O + [CH]1CO1", "bond_dissociation_enthalpy_kcal_per_mol": 91.2}
{"bond": "C-H", "radicals_formed": "O=C[CH]CC(=O)C1CO1 + hydrogen atom ([H])", "bond_dissociation_enthalpy_kcal_per_mol": 93.1}
{"bond": "C-H", "radicals_formed": "O=CC[CH]C(=O)C1CO1 + hydrogen atom ([H])", "bond_dissociation_enthalpy_kcal_per_mol": 93.9}
{"bond": "C-H", "radicals_formed": "O=CCCC(=O)[C]1CO1 + hydrogen atom ([H])", "bond_dissociation_enthalpy_kcal_per_mol": 99.2}
{"bond": "C-H", "radicals_formed": "O=CCCC(=O)C1[CH]O1 + hydrogen atom ([H])", "bond_dissociation_enthalpy_kcal_per_mol": 104.3}

## OCc1nccc(Br)n1 (±0.5 kcal/mol)

{"bond": "C-Br", "radicals_formed": "OCc1n[c]ccn1 + bromine atom ([Br])", "bond_dissociation_enthalpy_kcal_per_mol": 76.7}
{"bond": "C-H", "radicals_formed": "O[CH]c1nccc(Br)n1 + hydrogen atom ([H])", "bond_dissociation_enthalpy_kcal_per_mol": 79.5}
{"bond": "C-O", "radicals_formed": "hydroxyl radical ([OH]) + [CH2]c1nccc(Br)n1", "bond_dissociation_enthalpy_kcal_per_mol": 85.3}
{"bond": "C-C", "radicals_formed": "[CH2]O + Brc1ccn[c]n1", "bond_dissociation_enthalpy_kcal_per_mol": 100.8}
{"bond": "C-H", "radicals_formed": "OCc1n[c]cc(Br)n1 + hydrogen atom ([H])", "bond_dissociation_enthalpy_kcal_per_mol": 107.7}
{"bond": "O-H", "radicals_formed": "[O]Cc1nccc(Br)n1 + hydrogen atom ([H])", "bond_dissociation_enthalpy_kcal_per_mol": 109.4}
{"bond": "C-H", "radicals_formed": "OCc1nc[c]c(Br)n1 + hydrogen atom ([H])", "bond_dissociation_enthalpy_kcal_per_mol": 116.3}

## O=[N+]([O-])c1nccc2c(C#COC3CCSC3B(O)O)nncc12 (±0.8 kcal/mol)

{"bond": "C-O", "radicals_formed": "[O]C#Cc1nncc2c([N+](=O)[O-])nccc12 + OB(O)C1[CH]CCS1", "bond_dissociation_enthalpy_kcal_per_mol": 50.4}
{"bond": "C-H", "radicals_formed": "O=[N+]([O-])c1nccc2c(C#COC3CCS[C]3B(O)O)nncc12 + hydrogen atom ([H])", "bond_dissociation_enthalpy_kcal_per_mol": 82.7}
{"bond": "C-H", "radicals_formed": "O=[N+]([O-])c1nccc2c(C#COC3C[CH]SC3B(O)O)nncc12 + hydrogen atom ([H])", "bond_dissociation_enthalpy_kcal_per_mol": 91.1}
{"bond": "C-B", "radicals_formed": "O=[N+]([O-])c1nccc2c(C#COC3[CH]SCC3)nncc12 + O[B]O", "bond_dissociation_enthalpy_kcal_per_mol": 93.6}
{"bond": "C-H", "radicals_formed": "O=[N+]([O-])c1nccc2c(C#CO[C]3CCSC3B(O)O)nncc12 + hydrogen atom ([H])", "bond_dissociation_enthalpy_kcal_per_mol": 96.2}
{"bond": "C-H", "radicals_formed": "O=[N+]([O-])c1nccc2c(C#COC3[CH]CSC3B(O)O)nncc12 + hydrogen atom ([H])", "bond_dissociation_enthalpy_kcal_per_mol": 98.4}
{"bond": "C-H", "radicals_formed": "O=[N+]([O-])c1nccc2c(C#COC3CCSC3B(O)O)nn[c]c12 + hydrogen atom ([H])", "bond_dissociation_enthalpy_kcal_per_mol": 109.5}
{"bond": "C-H", "radicals_formed": "O=[N+]([O-])c1n[c]cc2c(C#COC3CCSC3B(O)O)nncc12 + hydrogen atom ([H])", "bond_dissociation_enthalpy_kcal_per_mol": 110.6}
{"bond": "O-H", "radicals_formed": "[O]B(O)C1SCCC1OC#Cc1nncc2c([N+](=O)[O-])nccc12 + hydrogen atom ([H])", "bond_dissociation_enthalpy_kcal_per_mol": 114.7}
{"bond": "C-H", "radicals_formed": "O=[N+]([O-])c1nc[c]c2c(C#COC3CCSC3B(O)O)nncc12 + hydrogen atom ([H])", "bond_dissociation_enthalpy_kcal_per_mol": 116.1}
{"bond": "C-O", "radicals_formed": "[C]#Cc1nncc2c([N+](=O)[O-])nccc12 + [O]C1CCSC1B(O)O", "bond_dissociation_enthalpy_kcal_per_mol": 120.2}
{"bond": "C-C", "radicals_formed": "O=[N+]([O-])c1nccc2[c]nncc12 + [C]#COC1CCSC1B(O)O", "bond_dissociation_enthalpy_kcal_per_mol": 130.1}
{"bond": "B-O", "radicals_formed": "O=[N+]([O-])c1nccc2c(C#COC3CCSC3[B]O)nncc12 + hydroxyl radical ([OH])", "bond_dissociation_enthalpy_kcal_per_mol": 149.9}

## CS(=O)COC=C[N+](=O)[O-] (±0.5 kcal/mol)

{"bond": "C-S", "radicals_formed": "C[S]=O + [CH2]OC=C[N+](=O)[O-]", "bond_dissociation_enthalpy_kcal_per_mol": 49.6}
{"bond": "C-S", "radicals_formed": "methyl radical ([CH3]) + O=[S]COC=C[N+](=O)[O-]", "bond_dissociation_enthalpy_kcal_per_mol": 55.6}
{"bond": "C-O", "radicals_formed": "[CH2]S(C)=O + [O]C=C[N+](=O)[O-]", "bond_dissociation_enthalpy_kcal_per_mol": 65.6}
{"bond": "C-N", "radicals_formed": "[CH]=COCS(C)=O + O=[N+][O-]", "bond_dissociation_enthalpy_kcal_per_mol": 72.3}
{"bond": "C-H", "radicals_formed": "CS(=O)[CH]OC=C[N+](=O)[O-] + hydrogen atom ([H])", "bond_dissociation_enthalpy_kcal_per_mol": 98.9}
{"bond": "C-H", "radicals_formed": "[CH2]S(=O)COC=C[N+](=O)[O-] + hydrogen atom ([H])", "bond_dissociation_enthalpy_kcal_per_mol": 102.5}
{"bond": "C-H", "radicals_formed": "CS(=O)CO[C]=C[N+](=O)[O-] + hydrogen atom ([H])", "bond_dissociation_enthalpy_kcal_per_mol": 111.2}
{"bond": "C-H", "radicals_formed": "CS(=O)COC=[C][N+](=O)[O-] + hydrogen atom ([H])", "bond_dissociation_enthalpy_kcal_per_mol": 118.1}